## Bond dissociation enthalpies (computed, isolated molecules, 298.15 K, machine-learned potential, ±2 kJ/mol)

### C=Cc1cncc(NC(C)=O)c1

bond	radicals formed	bond dissociation enthalpy (kJ/mol)
C-N	C=Cc1cncc([NH])c1 + C[C]=O (acetyl radical)	351
C-C	C=Cc1cncc(N[C]=O)c1 + [CH3] (methyl radical)	370
N-H	C=Cc1cncc([N]C(C)=O)c1 + [H] (hydrogen atom)	408
C-H	[CH2]C(=O)Nc1cncc(C=C)c1 + [H] (hydrogen atom)	410
C-H	C=[C]c1cncc(NC(C)=O)c1 + [H] (hydrogen atom)	435
C-H	C=Cc1cn[c]c(NC(C)=O)c1 + [H] (hydrogen atom)	444
C-H	C=Cc1[c]ncc(NC(C)=O)c1 + [H] (hydrogen atom)	451
C-N	C=Cc1c[c]cnc1 + CC([NH])=O	461
C-H	[CH]=Cc1cncc(NC(C)=O)c1 + [H] (hydrogen atom)	467
C-H	C=Cc1[c]c(NC(C)=O)cnc1 + [H] (hydrogen atom)	470
C-C	[CH]=C (vinyl radical) + CC(=O)Nc1c[c]cnc1	488

### C#Cc1occc1CC(OCO)C(F)(F)F

bond	radicals formed	bond dissociation enthalpy (kJ/mol)
C-C	C#Cc1occc1[CH2] + OCO[CH]C(F)(F)F	318
C-O	C#Cc1occc1C[CH]C(F)(F)F + [O]CO	359
C-H	C#Cc1occc1[CH]C(OCO)C(F)(F)F + [H] (hydrogen atom)	376
C-O	C#Cc1occc1CC([O])C(F)(F)F + [CH2]O	383
C-C	C#Cc1occc1C[CH]OCO + F[C](F)F	400
C-H	C#Cc1occc1CC(O[CH]O)C(F)(F)F + [H] (hydrogen atom)	403
C-O	C#Cc1occc1CC(O[CH2])C(F)(F)F + [OH] (hydroxyl radical)	415
C-H	C#Cc1occc1C[C](OCO)C(F)(F)F + [H] (hydrogen atom)	416
O-H	C#Cc1occc1CC(OC[O])C(F)(F)F + [H] (hydrogen atom)	443
C-C	C#Cc1[c]cco1 + [CH2]C(OCO)C(F)(F)F	475
C-H	C#Cc1oc[c]c1CC(OCO)C(F)(F)F + [H] (hydrogen atom)	500
C-H	C#Cc1o[c]cc1CC(OCO)C(F)(F)F + [H] (hydrogen atom)	501
C-H	[C]#Cc1occc1CC(OCO)C(F)(F)F + [H] (hydrogen atom)	521
C-F	C#Cc1occc1CC(OCO)[C](F)F + [F] (fluorine atom)	533
C-C	[C]#C + OCOC(Cc1[c]occ1)C(F)(F)F	619

### CC(=O)NCC(=O)C=CCC(C)(C)C

bond	radicals formed	bond dissociation enthalpy (kJ/mol)
C-C	[CH2]C=CC(=O)CNC(C)=O + C[C](C)C (tert-butyl radical)	292
C-C	[CH2]NC(C)=O + CC(C)(C)CC=C[C]=O	329
C-H	CC(=O)N[CH]C(=O)C=CCC(C)(C)C + [H] (hydrogen atom)	337
C-H	CC(=O)NCC(=O)C=C[CH]C(C)(C)C + [H] (hydrogen atom)	343
C-C	C[C](C)CC=CC(=O)CNC(C)=O + [CH3] (methyl radical)	366
C-C	[CH3] (methyl radical) + CC(C)(C)CC=CC(=O)CN[C]=O	373
C-N	CC([NH])=O + [CH2]C(=O)C=CCC(C)(C)C	383
C-N	C[C]=O (acetyl radical) + CC(C)(C)CC=CC(=O)C[NH]	409
C-H	[CH2]C(=O)NCC(=O)C=CCC(C)(C)C + [H] (hydrogen atom)	412
C-C	CC(=O)NC[C]=O + [CH]=CCC(C)(C)C	420
C-H	[CH2]C(C)(C)CC=CC(=O)CNC(C)=O + [H] (hydrogen atom)	429
C-C	[CH]=CC(=O)CNC(C)=O + [CH2]C(C)(C)C	432
C-H	CC(=O)NCC(=O)C=[C]CC(C)(C)C + [H] (hydrogen atom)	447
N-H	CC(=O)[N]CC(=O)C=CCC(C)(C)C + [H] (hydrogen atom)	457
C-H	CC(=O)NCC(=O)[C]=CCC(C)(C)C + [H] (hydrogen atom)	460